# Conformers (calculated, gas phase, atoms numbered as in the SMILES, hydrogens last, machine-learned potential, ±0.1 kcal/mol)

## CN(CCN)C(=O)CS(C)(=O)=O

conformer	shape	relative energy (kcal/mol)
1	C1-N2-C3-C4 94°; N2-C3-C4-N5 -54°; C3-C4-N5-H20 -164°; C1-N2-C6-O7 -176°; N2-C6-C8-S9 -96°	0.00
2	C1-N2-C3-C4 85°; N2-C3-C4-N5 58°; C3-C4-N5-H20 53°; C1-N2-C6-O7 -180°; N2-C6-C8-S9 -86°	1.17
3	C1-N2-C3-C4 97°; N2-C3-C4-N5 -54°; C3-C4-N5-H20 66°; C1-N2-C6-O7 -177°; N2-C6-C8-S9 -94°	1.28
4	C1-N2-C3-C4 -53°; N2-C3-C4-N5 -57°; C3-C4-N5-H20 66°; C1-N2-C6-O7 7°; N2-C6-C8-S9 -101°; hydrogen bond N5-H···O11 2.21 Å	1.63
5	C1-N2-C3-C4 -100°; N2-C3-C4-N5 57°; C3-C4-N5-H20 -72°; C1-N2-C6-O7 3°; N2-C6-C8-S9 100°	2.05

## COc1ccccc1C(C)=O

conformer	shape	relative energy (kcal/mol)
1	C1-O2-C3-C4 1°; C7-C8-C9-C10 -160°	0.00
2	C1-O2-C3-C4 85°; C7-C8-C9-C10 154°	2.81

## COc1ccc2cc(N)oc2c1

conformer	shape	relative energy (kcal/mol)
1	C1-O2-C3-C4 180°; C7-C8-N9-H19 -22°	0.00
2	C1-O2-C3-C4 1°; C7-C8-N9-H19 151°	0.31

## O=C(OC1CCCC1)[C@H]1CC[C@H]2C[C@H](OC(F)(F)F)C[C@H]21

conformer	shape	relative energy (kcal/mol)
1	O1-C2-O3-C4 -2°; C2-O3-C4-C5 167°; O1-C2-C9-C10 -12°; C13-C14-O15-C16 100°; C14-O15-C16-F17 -177°	0.00
2	O1-C2-O3-C4 -1°; C2-O3-C4-C5 -78°; O1-C2-C9-C10 -27°; C13-C14-O15-C16 97°; C14-O15-C16-F17 -176°	1.07
3	O1-C2-O3-C4 -2°; C2-O3-C4-C5 -165°; O1-C2-C9-C10 -36°; C13-C14-O15-C16 100°; C14-O15-C16-F17 65°	2.12
4	O1-C2-O3-C4 -1°; C2-O3-C4-C5 -167°; O1-C2-C9-C10 -5°; C13-C14-O15-C16 152°; C14-O15-C16-F17 175°	2.32
5	O1-C2-O3-C4 1°; C2-O3-C4-C5 -166°; O1-C2-C9-C10 175°; C13-C14-O15-C16 155°; C14-O15-C16-F17 -63°	2.37

## O=C(OC1CCCC1)[C@H]1CC[C@H]2C[C@H](OC(F)(F)F)C[C@@H]21

conformer	shape	relative energy (kcal/mol)
1	O1-C2-O3-C4 -3°; C2-O3-C4-C5 -78°; O1-C2-C9-C10 -2°; C13-C14-O15-C16 156°; C14-O15-C16-F17 177°	0.00
2	O1-C2-O3-C4 2°; C2-O3-C4-C5 79°; O1-C2-C9-C10 -106°; C13-C14-O15-C16 96°; C14-O15-C16-F17 64°	0.27
3	O1-C2-O3-C4 -1°; C2-O3-C4-C5 166°; O1-C2-C9-C10 -60°; C13-C14-O15-C16 154°; C14-O15-C16-F17 55°	0.38
4	O1-C2-O3-C4 3°; C2-O3-C4-C5 -170°; O1-C2-C9-C10 -108°; C13-C14-O15-C16 155°; C14-O15-C16-F17 -64°	0.40
5	O1-C2-O3-C4 2°; C2-O3-C4-C5 82°; O1-C2-C9-C10 16°; C13-C14-O15-C16 96°; C14-O15-C16-F17 66°	0.65

## O=C(OC1CCCC1)[C@H]1CC[C@H]2C[C@@H](OC(F)(F)F)C[C@H]21

conformer	shape	relative energy (kcal/mol)
1	O1-C2-O3-C4 -3°; C2-O3-C4-C5 -77°; O1-C2-C9-C10 -1°; C13-C14-O15-C16 -153°; C14-O15-C16-F17 64°	0.00
2	O1-C2-O3-C4 -2°; C2-O3-C4-C5 -81°; O1-C2-C9-C10 -11°; C13-C14-O15-C16 -91°; C14-O15-C16-F17 177°	0.31
3	O1-C2-O3-C4 -1°; C2-O3-C4-C5 -163°; O1-C2-C9-C10 -1°; C13-C14-O15-C16 -94°; C14-O15-C16-F17 56°	1.61
4	O1-C2-O3-C4 -1°; C2-O3-C4-C5 -82°; O1-C2-C9-C10 -162°; C13-C14-O15-C16 -152°; C14-O15-C16-F17 63°	1.79
5	O1-C2-O3-C4 -2°; C2-O3-C4-C5 -81°; O1-C2-C9-C10 -153°; C13-C14-O15-C16 -90°; C14-O15-C16-F17 178°	1.79